**Tautomeric equilibria, computed (isolated molecules, 298.15 K, machine-learned potential, ±0.5 kcal/mol)**

tautomer A                tautomer B                ΔH (A to B) (kcal/mol)  ΔG (A to B) (kcal/mol)  B at equilibrium (%)
C#CCN=C(O)C(CN)CC(C)(C)C  C#CCNC(=O)C(CN)CC(C)(C)C  -12.8                   -13.1                   >99
C#CCNC(O)=C(CN)CC(C)(C)C  C#CCNC(=O)C(CN)CC(C)(C)C  -20.8                   -21.0                   >99
C#CCNC(O)=CCC#N           C#CCNC(=O)CCC#N           -23.8                   -25.0                   >99
C#CCN=C(O)CCC#N           C#CCNC(=O)CCC#N           -13.7                   -14.9                   >99